# Molecules in contact, computed (isolated molecules, best geometry found, against the relaxed molecules far apart, machine-learned potential, ±0.004 eV)

pair: energy gained on contact (eV)
C=C(C)C(=O)O with dimethyl ether (COC): 0.439
CSC=O with hydrogen cyanide (C#N): 0.238
C=CC/C=C/O with ammonia (N): 0.358
methylammonium (C[NH3+]) with water (O): 0.796
C=C[C@@H]1C[C@@H]1S with c1cnc[nH]1: 0.221
NC(=S)NBr with phenol (Oc1ccccc1): 0.469
methyl formate (COC=O) with bromine (BrBr): 0.204
O=N[C@@H](O)C[SiH3] with hydrogen chloride (Cl): 0.171

21
C=C(C)C(=O)O and COC, energy gained on contact 0.439 eV
C 1.4932 0.7132 -2.7514
C 0.3125 0.3222 -2.2646
C -0.8869 0.0318 -3.1107
C 0.1183 0.1417 -0.7999
O -0.9375 -0.2256 -0.3270
O 1.1928 0.4129 -0.0602
H 2.3284 0.9080 -2.0970
H 1.6346 0.8392 -3.8159
H -1.7184 0.6778 -2.8327
H -1.2233 -0.9928 -2.9604
H -0.6559 0.1811 -4.1628
H 0.9564 0.2500 0.8842
C 0.1041 -1.4539 2.5529
O 0.4794 -0.0866 2.4927
C -0.6133 0.7554 2.8246
H 0.9783 -2.0391 2.2829
H -0.2086 -1.7140 3.5661
H -0.7069 -1.6561 1.8513
H -0.2589 1.7804 2.7656
H -0.9539 0.5472 3.8409
H -1.4344 0.6072 2.1213

11
CSC=O and C#N, energy gained on contact 0.238 eV
C 1.1690 0.5557 0.6082
S 0.4489 -0.0954 2.1220
C -1.0115 -0.7865 1.4731
O -1.3436 -0.7725 0.3095
H 0.5006 1.2842 0.1597
H 1.3653 -0.2520 -0.0903
H 2.1015 1.0343 0.8919
H -1.6245 -1.2535 2.2553
C -0.5536 0.0827 -2.5583
N -0.0878 0.4769 -3.5376
H -0.9644 -0.2738 -1.6336

18
C=CC/C=C/O and N, energy gained on contact 0.358 eV
C 0.8768 2.3904 0.6974
C 1.9254 1.6968 0.2573
C 1.9227 0.2273 -0.0677
C 0.5714 -0.4139 -0.0715
C 0.2281 -1.3746 0.7903
O -0.9575 -2.0169 0.8658
H -0.0812 1.9156 0.8586
H 0.9593 3.4450 0.9169
H 2.8722 2.2082 0.1192
H 2.4029 0.0967 -1.0427
H 2.5695 -0.2908 0.6466
H -0.1503 -0.0681 -0.8031
H 0.9266 -1.7299 1.5379
H -1.5686 -1.6765 0.1828
N -2.9117 -1.1666 -1.0459
H -3.5928 -0.5594 -0.6093
H -2.5840 -0.6921 -1.8769
H -3.4088 -1.9912 -1.3559